Computed effects of one substituent (gas phase, 298.15 K, machine-learned potential, ±0.5 kcal/mol)

Bond dissociation enthalpy

substituent: molecule | product | bond dissociation enthalpy (kcal/mol)
dimethylamino: CN(C)C(N)C(=O)NCc1ccccc1 | CN(C)C([NH])C(=O)NCc1ccccc1 + [H] | 100.8
phenyl: NC(C(=O)NCc1ccccc1)c1ccccc1 | [NH]C(C(=O)NCc1ccccc1)c1ccccc1 + [H] | 100.9
hydroxy: NC(O)C(=O)NCc1ccccc1 | [NH]C(O)C(=O)NCc1ccccc1 + [H] | 102.9
difluoromethyl: NC(C(=O)NCc1ccccc1)C(F)F | [NH]C(C(=O)NCc1ccccc1)C(F)F + [H] | 102.7
ethyl: CCC(N)C(=O)NCc1ccccc1 | CCC([NH])C(=O)NCc1ccccc1 + [H] | 100.2
cyano: N#CC(N)C(=O)NCc1ccccc1 | N#CC([NH])C(=O)NCc1ccccc1 + [H] | 102.5
formyl: NC(C=O)C(=O)NCc1ccccc1 | [NH]C(C=O)C(=O)NCc1ccccc1 + [H] | 102.0
fluoro: NC(F)C(=O)NCc1ccccc1 | [NH]C(F)C(=O)NCc1ccccc1 + [H] | 101.8
bromo: NC(Br)C(=O)NCc1ccccc1 | [NH]C(Br)C(=O)NCc1ccccc1 + [H] | 103.9
methylthio: CSC(N)C(=O)NCc1ccccc1 | CSC([NH])C(=O)NCc1ccccc1 + [H] | 101.5
methylsulfonyl: CS(=O)(=O)C(N)C(=O)NCc1ccccc1 | CS(=O)(=O)C([NH])C(=O)NCc1ccccc1 + [H] | 103.0
acetyl: CC(=O)C(N)C(=O)NCc1ccccc1 | CC(=O)C([NH])C(=O)NCc1ccccc1 + [H] | 102.3
trifluoromethyl: NC(C(=O)NCc1ccccc1)C(F)(F)F | [NH]C(C(=O)NCc1ccccc1)C(F)(F)F + [H] | 102.9
carbamoyl: NC(=O)C(N)C(=O)NCc1ccccc1 | [NH]C(C(N)=O)C(=O)NCc1ccccc1 + [H] | 101.4
H: NCC(=O)NCc1ccccc1 | [NH]CC(=O)NCc1ccccc1 + [H] | 99.7
ethynyl: C#CC(N)C(=O)NCc1ccccc1 | C#CC([NH])C(=O)NCc1ccccc1 + [H] | 101.4
isopropyl: CC(C)C(N)C(=O)NCc1ccccc1 | CC(C)C([NH])C(=O)NCc1ccccc1 + [H] | 100.0
carboxy: NC(C(=O)O)C(=O)NCc1ccccc1 | [NH]C(C(=O)O)C(=O)NCc1ccccc1 + [H] | 101.4
hydroxymethyl: NC(CO)C(=O)NCc1ccccc1 | [NH]C(CO)C(=O)NCc1ccccc1 + [H] | 101.0
nitro: NC(C(=O)NCc1ccccc1)[N+](=O)[O-] | [NH]C(C(=O)NCc1ccccc1)[N+](=O)[O-] + [H] | 104.7
chloro: NC(Cl)C(=O)NCc1ccccc1 | [NH]C(Cl)C(=O)NCc1ccccc1 + [H] | 104.3
mercapto: NC(S)C(=O)NCc1ccccc1 | [NH]C(S)C(=O)NCc1ccccc1 + [H] | 100.5
tert-butyl: CC(C)(C)C(N)C(=O)NCc1ccccc1 | CC(C)(C)C([NH])C(=O)NCc1ccccc1 + [H] | 100.1
aminomethyl: NCC(N)C(=O)NCc1ccccc1 | [NH]C(CN)C(=O)NCc1ccccc1 + [H] | 101.0
2-hydroxyethyl: NC(CCO)C(=O)NCc1ccccc1 | [NH]C(CCO)C(=O)NCc1ccccc1 + [H] | 100.5
acetoxy: CC(=O)OC(N)C(=O)NCc1ccccc1 | CC(=O)OC([NH])C(=O)NCc1ccccc1 + [H] | 103.3
vinyl: C=CC(N)C(=O)NCc1ccccc1 | C=CC([NH])C(=O)NCc1ccccc1 + [H] | 101.2
amino: NC(N)C(=O)NCc1ccccc1 | [NH]C(N)C(=O)NCc1ccccc1 + [H] | 100.6
methoxycarbonyl: COC(=O)C(N)C(=O)NCc1ccccc1 | COC(=O)C([NH])C(=O)NCc1ccccc1 + [H] | 102.0
acetamido: CC(=O)NC(N)C(=O)NCc1ccccc1 | CC(=O)NC([NH])C(=O)NCc1ccccc1 + [H] | 103.5
methyl: CC(N)C(=O)NCc1ccccc1 | CC([NH])C(=O)NCc1ccccc1 + [H] | 100.5
cyclopropyl: NC(C(=O)NCc1ccccc1)C1CC1 | [NH]C(C(=O)NCc1ccccc1)C1CC1 + [H] | 99.5
methoxy: COC(N)C(=O)NCc1ccccc1 | COC([NH])C(=O)NCc1ccccc1 + [H] | 100.3

substituent: molecule | product | bond dissociation enthalpy (kcal/mol)
acetamido: CC(=O)Nc1ccc(O)cc1 | CC(=O)Nc1[c]cc(O)cc1 + [H] | 112.9
H: Oc1ccccc1 | Oc1c[c]ccc1 + [H] | 112.6
methoxycarbonyl: COC(=O)c1ccc(O)cc1 | COC(=O)c1[c]cc(O)cc1 + [H] | 113.7
fluoro: Oc1ccc(F)cc1 | Oc1c[c]c(F)cc1 + [H] | 115.2
2-hydroxyethyl: OCCc1ccc(O)cc1 | OCCc1[c]cc(O)cc1 + [H] | 112.6
carbamoyl: NC(=O)c1ccc(O)cc1 | NC(=O)c1[c]cc(O)cc1 + [H] | 110.8
carboxy: O=C(O)c1ccc(O)cc1 | O=C(O)c1[c]cc(O)cc1 + [H] | 113.9
bromo: Oc1ccc(Br)cc1 | Oc1c[c]c(Br)cc1 + [H] | 114.0
cyclopropyl: Oc1ccc(C2CC2)cc1 | Oc1c[c]c(C2CC2)cc1 + [H] | 112.1
ethyl: CCc1ccc(O)cc1 | CCc1[c]cc(O)cc1 + [H] | 112.5
nitro: O=[N+]([O-])c1ccc(O)cc1 | O=[N+]([O-])c1[c]cc(O)cc1 + [H] | 115.6
mercapto: Oc1ccc(S)cc1 | Oc1c[c]c(S)cc1 + [H] | 113.1
isopropyl: CC(C)c1ccc(O)cc1 | CC(C)c1[c]cc(O)cc1 + [H] | 112.0
methylthio: CSc1ccc(O)cc1 | CSc1[c]cc(O)cc1 + [H] | 112.3
acetoxy: CC(=O)Oc1ccc(O)cc1 | CC(=O)Oc1[c]cc(O)cc1 + [H] | 113.8
hydroxymethyl: OCc1ccc(O)cc1 | OCc1[c]cc(O)cc1 + [H] | 112.7
acetyl: CC(=O)c1ccc(O)cc1 | CC(=O)c1[c]cc(O)cc1 + [H] | 111.9
formyl: O=Cc1ccc(O)cc1 | O=Cc1[c]cc(O)cc1 + [H] | 113.4
phenyl: Oc1ccc(-c2ccccc2)cc1 | Oc1c[c]c(-c2ccccc2)cc1 + [H] | 112.6
tert-butyl: CC(C)(C)c1ccc(O)cc1 | CC(C)(C)c1[c]cc(O)cc1 + [H] | 111.3
trifluoromethyl: Oc1ccc(C(F)(F)F)cc1 | Oc1c[c]c(C(F)(F)F)cc1 + [H] | 114.2
methoxy: COc1ccc(O)cc1 | COc1[c]cc(O)cc1 + [H] | 112.6
amino: Nc1ccc(O)cc1 | Nc1[c]cc(O)cc1 + [H] | 113.1
aminomethyl: NCc1ccc(O)cc1 | NCc1[c]cc(O)cc1 + [H] | 112.6
cyano: N#Cc1ccc(O)cc1 | N#Cc1[c]cc(O)cc1 + [H] | 114.5
dimethylamino: CN(C)c1ccc(O)cc1 | CN(C)c1[c]cc(O)cc1 + [H] | 111.3
methylsulfonyl: CS(=O)(=O)c1ccc(O)cc1 | CS(=O)(=O)c1[c]cc(O)cc1 + [H] | 114.5
hydroxy: Oc1ccc(O)cc1 | Oc1[c]cc(O)cc1 + [H] | 113.2
methyl: Cc1ccc(O)cc1 | Cc1[c]cc(O)cc1 + [H] | 112.5
ethynyl: C#Cc1ccc(O)cc1 | C#Cc1[c]cc(O)cc1 + [H] | 114.0
vinyl: C=Cc1ccc(O)cc1 | C=Cc1[c]cc(O)cc1 + [H] | 112.2
chloro: Oc1ccc(Cl)cc1 | Oc1c[c]c(Cl)cc1 + [H] | 114.5
benzyl: Oc1ccc(Cc2ccccc2)cc1 | Oc1c[c]c(Cc2ccccc2)cc1 + [H] | 112.6

Proton affinity

substituent: molecule | product | proton affinity (kcal/mol)
hydroxymethyl: OCc1nc(C(F)(F)F)c[nH]1 | OCc1[nH]cc(C(F)(F)F)[nH+]1 | 218.4
methylthio: CSc1nc(C(F)(F)F)c[nH]1 | CSc1[nH]cc(C(F)(F)F)[nH+]1 | 217.3
acetyl: CC(=O)c1nc(C(F)(F)F)c[nH]1 | CC(=O)c1[nH]cc(C(F)(F)F)[nH+]1 | 208.2
bromo: FC(F)(F)c1c[nH]c(Br)n1 | FC(F)(F)c1c[nH]c(Br)[nH+]1 | 210.4
carboxy: O=C(O)c1nc(C(F)(F)F)c[nH]1 | O=C(O)c1[nH]cc(C(F)(F)F)[nH+]1 | 208.0
ethyl: CCc1nc(C(F)(F)F)c[nH]1 | CCc1[nH]cc(C(F)(F)F)[nH+]1 | 221.2
trifluoromethyl: FC(F)(F)c1c[nH]c(C(F)(F)F)n1 | FC(F)(F)c1c[nH]c(C(F)(F)F)[nH+]1 | 203.1
cyclopropyl: FC(F)(F)c1c[nH]c(C2CC2)n1 | FC(F)(F)c1c[nH]c(C2CC2)[nH+]1 | 220.9
methylsulfonyl: CS(=O)(=O)c1nc(C(F)(F)F)c[nH]1 | CS(=O)(=O)c1[nH]cc(C(F)(F)F)[nH+]1 | 205.4
acetoxy: CC(=O)Oc1nc(C(F)(F)F)c[nH]1 | CC(=O)Oc1[nH]cc(C(F)(F)F)[nH+]1 | 216.8
tert-butyl: CC(C)(C)c1nc(C(F)(F)F)c[nH]1 | CC(C)(C)c1[nH]cc(C(F)(F)F)[nH+]1 | 223.3
mercapto: FC(F)(F)c1c[nH]c(S)n1 | FC(F)(F)c1c[nH]c(S)[nH+]1 | 213.6
hydroxy: Oc1nc(C(F)(F)F)c[nH]1 | Oc1[nH]cc(C(F)(F)F)[nH+]1 | 210.0
formyl: O=Cc1nc(C(F)(F)F)c[nH]1 | O=Cc1[nH]cc(C(F)(F)F)[nH+]1 | 204.3
carbamoyl: NC(=O)c1nc(C(F)(F)F)c[nH]1 | NC(=O)c1[nH]cc(C(F)(F)F)[nH+]1 | 205.3
acetamido: CC(=O)Nc1nc(C(F)(F)F)c[nH]1 | CC(=O)Nc1[nH]cc(C(F)(F)F)[nH+]1 | 216.4
aminomethyl: NCc1nc(C(F)(F)F)c[nH]1 | NCc1[nH]cc(C(F)(F)F)[nH+]1 | 221.9
H: FC(F)(F)c1c[nH]cn1 | FC(F)(F)c1c[nH]c[nH+]1 | 213.7
nitro: O=[N+]([O-])c1nc(C(F)(F)F)c[nH]1 | O=[N+]([O-])c1[nH]cc(C(F)(F)F)[nH+]1 | 197.4
chloro: FC(F)(F)c1c[nH]c(Cl)n1 | FC(F)(F)c1c[nH]c(Cl)[nH+]1 | 208.9
vinyl: C=Cc1nc(C(F)(F)F)c[nH]1 | C=Cc1[nH]cc(C(F)(F)F)[nH+]1 | 218.0
fluoro: Fc1nc(C(F)(F)F)c[nH]1 | Fc1[nH]cc(C(F)(F)F)[nH+]1 | 204.2
isopropyl: CC(C)c1nc(C(F)(F)F)c[nH]1 | CC(C)c1[nH]cc(C(F)(F)F)[nH+]1 | 221.7
methoxycarbonyl: COC(=O)c1nc(C(F)(F)F)c[nH]1 | COC(=O)c1[nH]cc(C(F)(F)F)[nH+]1 | 213.4
phenyl: FC(F)(F)c1c[nH]c(-c2ccccc2)n1 | FC(F)(F)c1c[nH]c(-c2ccccc2)[nH+]1 | 221.6
ethynyl: C#Cc1nc(C(F)(F)F)c[nH]1 | C#Cc1[nH]cc(C(F)(F)F)[nH+]1 | 214.5
benzyl: FC(F)(F)c1c[nH]c(Cc2ccccc2)n1 | FC(F)(F)c1c[nH]c(Cc2ccccc2)[nH+]1 | 223.4
methoxy: COc1nc(C(F)(F)F)c[nH]1 | COc1[nH]cc(C(F)(F)F)[nH+]1 | 215.2
dimethylamino: CN(C)c1nc(C(F)(F)F)c[nH]1 | CN(C)c1[nH]cc(C(F)(F)F)[nH+]1 | 226.6
amino: Nc1nc(C(F)(F)F)c[nH]1 | Nc1[nH]cc(C(F)(F)F)[nH+]1 | 220.2
methyl: Cc1nc(C(F)(F)F)c[nH]1 | Cc1[nH]cc(C(F)(F)F)[nH+]1 | 219.1
cyano: N#Cc1nc(C(F)(F)F)c[nH]1 | N#Cc1[nH]cc(C(F)(F)F)[nH+]1 | 199.5